# Conformers of COCNC(=O)c1cccc(C2CC2)c1 (computed, gas phase, atoms numbered as in the SMILES, hydrogens last, from a machine-learned potential, ±0.004 eV)

conformer: shape | ΔE (eV)
- 1: C1-O2-C3-N4 70°; O2-C3-N4-C5 -101°; C3-N4-C5-O6 -6°; N4-C5-C7-C8 -25°; C10-C11-C12-C13 -145° | 0.000
- 2: C1-O2-C3-N4 70°; O2-C3-N4-C5 -102°; C3-N4-C5-O6 -5°; N4-C5-C7-C8 154°; C10-C11-C12-C13 -35° | 0.018
- 3: C1-O2-C3-N4 -71°; O2-C3-N4-C5 101°; C3-N4-C5-O6 6°; N4-C5-C7-C8 25°; C10-C11-C12-C13 127° | 0.056
- 4: C1-O2-C3-N4 -70°; O2-C3-N4-C5 102°; C3-N4-C5-O6 6°; N4-C5-C7-C8 -155°; C10-C11-C12-C13 123° | 0.057
- 5: C1-O2-C3-N4 176°; O2-C3-N4-C5 -95°; C3-N4-C5-O6 -12°; N4-C5-C7-C8 -30°; C10-C11-C12-C13 -35° | 0.099